Electron affinities of radicals, computed (isolated molecules, 298.15 K, from a machine-learned potential, ±2 kJ/mol)

radical: anion | electron affinity (kJ/mol)
COC1CCS[N]1: COC1CCS[N-]1 | 96
COC1CCSc2ccc(N[O])cc21: COC1CCSc2ccc(N[O-])cc21 | 116
COC1CCSc2ccc([N]O)cc21: COC1CCSc2ccc([N-]O)cc21 | 140